## Computed conformers (isolated molecules, atoms numbered as in the SMILES, hydrogens last, ±0.4 kJ/mol)

### CC#Cc1ccc(COC)o1

conformer	shape	ΔE (kJ/mol)
1	C6-C7-C8-O9 111°; C7-C8-O9-C10 -65°	0.0
2	C6-C7-C8-O9 83°; C7-C8-O9-C10 64°	0.5
3	C6-C7-C8-O9 83°; C7-C8-O9-C10 64°	0.5
4	C6-C7-C8-O9 -1°; C7-C8-O9-C10 180°	3.3

### c1cc(CS[C@@H]2CCC[C@@H]3CCCC[C@H]32)ncn1

conformer	shape	ΔE (kJ/mol)
1	C2-C3-C4-S5 71°; C3-C4-S5-C6 63°; C4-S5-C6-C7 -137°; S5 on C6 equatorial; C11 on C10 equatorial; C14 on C15 equatorial; C9 on C10 equatorial; C6 on C15 equatorial	0.0
2	C2-C3-C4-S5 78°; C3-C4-S5-C6 62°; C4-S5-C6-C7 -104°; S5 on C6 equatorial; C11 on C10 equatorial; C14 on C15 equatorial; C9 on C10 equatorial; C6 on C15 equatorial	0.8
3	C2-C3-C4-S5 45°; C3-C4-S5-C6 84°; C4-S5-C6-C7 -68°; S5 on C6 equatorial; C11 on C10 equatorial; C14 on C15 equatorial; C9 on C10 equatorial; C6 on C15 equatorial	4.1
4	C2-C3-C4-S5 99°; C3-C4-S5-C6 -62°; C4-S5-C6-C7 -67°; S5 on C6 equatorial; C11 on C10 equatorial; C14 on C15 equatorial; C9 on C10 equatorial; C6 on C15 equatorial	4.4
5	C2-C3-C4-S5 -124°; C3-C4-S5-C6 65°; C4-S5-C6-C7 55°; S5 on C6 equatorial; C11 on C10 equatorial; C14 on C15 equatorial; C9 on C10 equatorial; C6 on C15 equatorial	4.8

### c1cc(CS[C@@H]2CCC[C@H]3CCCC[C@@H]32)ncn1

conformer	shape	ΔE (kJ/mol)
1	C2-C3-C4-S5 73°; C3-C4-S5-C6 56°; C4-S5-C6-C7 -149°	0.0
2	C2-C3-C4-S5 -75°; C3-C4-S5-C6 -70°; C4-S5-C6-C7 -148°	3.4
3	C2-C3-C4-S5 57°; C3-C4-S5-C6 67°; C4-S5-C6-C7 36°	4.9
4	C2-C3-C4-S5 103°; C3-C4-S5-C6 -69°; C4-S5-C6-C7 -58°	7.3
5	C2-C3-C4-S5 -77°; C3-C4-S5-C6 -173°; C4-S5-C6-C7 -56°	10.2

### c1cc(CS[C@@H]2CCC[C@H]3CCCC[C@H]32)ncn1

conformer	shape	ΔE (kJ/mol)
1	C2-C3-C4-S5 -76°; C3-C4-S5-C6 -67°; C4-S5-C6-C7 -83°; S5 on C6 equatorial; C11 on C10 axial; C14 on C15 equatorial; C9 on C10 equatorial; C6 on C15 axial	0.0
2	C2-C3-C4-S5 -70°; C3-C4-S5-C6 -58°; C4-S5-C6-C7 -67°; S5 on C6 axial; C11 on C10 equatorial; C14 on C15 axial; C9 on C10 axial; C6 on C15 equatorial	4.5
3	C2-C3-C4-S5 60°; C3-C4-S5-C6 65°; C4-S5-C6-C7 49°; S5 on C6 equatorial; C11 on C10 axial; C14 on C15 equatorial; C9 on C10 equatorial; C6 on C15 axial	4.7
4	C2-C3-C4-S5 76°; C3-C4-S5-C6 63°; C4-S5-C6-C7 -99°; S5 on C6 axial; C11 on C10 equatorial; C14 on C15 axial; C9 on C10 axial; C6 on C15 equatorial	6.4
5	C2-C3-C4-S5 102°; C3-C4-S5-C6 -65°; C4-S5-C6-C7 -81°; S5 on C6 equatorial; C11 on C10 axial; C14 on C15 equatorial; C9 on C10 equatorial; C6 on C15 axial	6.7